Computed reaction enthalpies from bond strengths (gas phase, 298.15 K, bond dissociation enthalpies in kJ/mol, from a machine-learned potential, ±3 kJ/mol)

C#Cc1cccc(C(=O)OCC=O)c1 + OO → C#Cc1cccc(O)c1 + O=CCOC(=O)O
Broken: C-C in C#Cc1cccc(C(=O)OCC=O)c1 456, O-O in OO 210
Formed: C-O in C#Cc1cccc(O)c1 467, C-O in O=CCOC(=O)O 473
ΔH = 666 - 940 = -274 kJ/mol